Bond dissociation enthalpies, calculated (isolated molecules, 298.15 K, ±0.02 eV):

**N#CCC#CCC1CC1**

{"bond": "C-C", "radicals_formed": "[C]#CCC#N + [CH2]C1CC1", "bond_dissociation_enthalpy_ev": 5.353}
{"bond": "C-C", "radicals_formed": "[CH2]C#N + [C]#CCC1CC1", "bond_dissociation_enthalpy_ev": 4.948}
{"bond": "C-H", "radicals_formed": "N#CCC#CCC1[CH]C1 + [H] (hydrogen atom)", "bond_dissociation_enthalpy_ev": 4.725}
{"bond": "C-H", "radicals_formed": "N#CCC#CC[C]1CC1 + [H] (hydrogen atom)", "bond_dissociation_enthalpy_ev": 4.647}
{"bond": "C-C", "radicals_formed": "[C]#N + [CH2]C#CCC1CC1", "bond_dissociation_enthalpy_ev": 4.578}
{"bond": "C-C", "radicals_formed": "[CH2]C#CCC#N + [CH]1CC1", "bond_dissociation_enthalpy_ev": 3.819}
{"bond": "C-H", "radicals_formed": "N#CCC#C[CH]C1CC1 + [H] (hydrogen atom)", "bond_dissociation_enthalpy_ev": 3.747}
{"bond": "C-H", "radicals_formed": "N#C[CH]C#CCC1CC1 + [H] (hydrogen atom)", "bond_dissociation_enthalpy_ev": 3.605}

**Cn1ncnc1N**

{"bond": "C-H", "radicals_formed": "Cn1n[c]nc1N + [H] (hydrogen atom)", "bond_dissociation_enthalpy_ev": 5.120}
{"bond": "C-N", "radicals_formed": "Cn1[c]ncn1 + [NH2] (amino radical)", "bond_dissociation_enthalpy_ev": 4.874}
{"bond": "C-H", "radicals_formed": "[CH2]n1ncnc1N + [H] (hydrogen atom)", "bond_dissociation_enthalpy_ev": 4.098}
{"bond": "N-H", "radicals_formed": "Cn1ncnc1[NH] + [H] (hydrogen atom)", "bond_dissociation_enthalpy_ev": 3.842}
{"bond": "C-N", "radicals_formed": "[CH3] (methyl radical) + NC1=NC=N[N]1", "bond_dissociation_enthalpy_ev": 3.400}